Calculated binding of pairs of molecules (gas phase, best geometry found, against the relaxed molecules far apart, ±0.4 kJ/mol):

| pair | energy gained on contact (kJ/mol) | closest contact |
| --- | --- | --- |
| hydrogen bromide (Br) with chloroform (ClC(Cl)Cl) | 11 | H···H 2.75 Å |
| CO[SiH2]N with fluorobenzene (Fc1ccccc1) | 14 | H···F 2.24 Å |
| CC(O)(O)C#N with benzonitrile (N#Cc1ccccc1) | 31 | H···N 2.27 Å |
| OC[C@@H]1C[C@@H]1S with methanol (CO) | 31 | H···O 1.87 Å |
| formate (O=C[O-]) with butane (CCCC) | 36 | O···H 2.51 Å |
| tetramethylammonium (C[N+](C)(C)C) with acetonitrile (CC#N) | 63 | H···N 2.45 Å |
| NC(=O)C(Cl)Cl with OC=O | 65 | O···H 1.69 Å |
| acetate (CC(=O)[O-]) with formamide (NC=O) | 107 | O···H 1.72 Å |